Torsional energies of O=CC1=CC(=O)C=CC1=O (computed, isolated molecules, the rest relaxed at each angle, atoms numbered as in the SMILES, hydrogens last, ±0.1 kcal/mol)

O1-C2-C3-C4 angle (degrees)  relative energy (kcal/mol)
0                            0.0
30                           0.8
60                           3.1
90                           5.2
120                          4.9
150                          3.7
180                          3.6
210                          3.7
240                          4.9
270                          5.2
300                          3.1
330                          0.8